Computed enthalpies of homolysis of O=CC(Cc1ccncc1)B(O)O (gas phase, 298.15 K, machine-learned potential, ±0.02 eV):

bond: radicals formed | enthalpy of homolysis (eV)
- C-C: O=C[CH]B(O)O + [CH2]c1ccncc1 | 2.888
- C-C: formyl radical, [CH]=O + OB(O)[CH]Cc1ccncc1 | 3.484
- C-H: O=C[C](Cc1ccncc1)B(O)O + hydrogen atom, [H] | 3.718
- C-H: O=CC([CH]c1ccncc1)B(O)O + hydrogen atom, [H] | 3.831
- C-H: O=[C]C(Cc1ccncc1)B(O)O + hydrogen atom, [H] | 3.895
- C-B: O=C[CH]Cc1ccncc1 + O[B]O | 4.159
- C-C: [CH2]C(C=O)B(O)O + [c]1ccncc1 | 4.411
- C-H: O=CC(Cc1c[c]ncc1)B(O)O + hydrogen atom, [H] | 4.668
- C-H: O=CC(Cc1[c]cncc1)B(O)O + hydrogen atom, [H] | 4.967
- O-H: [O]B(O)C(C=O)Cc1ccncc1 + hydrogen atom, [H] | 5.084
- B-O: O=CC([B]O)Cc1ccncc1 + hydroxyl radical, [OH] | 6.557